Enthalpies of homolysis, calculated (isolated molecules, 298.15 K, machine-learned potential, ±0.5 kcal/mol)

**COCNS(=O)(=O)c1cccc(N)c1**

bond: radicals formed; enthalpy of homolysis (kcal/mol)
- C-H: COCNS(=O)(=O)c1[c]ccc(N)c1 + [H]; 115.7
- C-H: COCNS(=O)(=O)c1[c]c(N)ccc1 + [H]; 114.8
- C-H: COCNS(=O)(=O)c1cc[c]c(N)c1 + [H]; 113.4
- C-H: COCNS(=O)(=O)c1c[c]cc(N)c1 + [H]; 112.9
- C-N: COCNS(=O)(=O)c1c[c]ccc1 + [NH2]; 105.8
- N-H: COC[N]S(=O)(=O)c1cccc(N)c1 + [H]; 103.2
- C-H: [CH2]OCNS(=O)(=O)c1cccc(N)c1 + [H]; 98.0
- C-H: CO[CH]NS(=O)(=O)c1cccc(N)c1 + [H]; 95.3
- N-H: COCNS(=O)(=O)c1cccc([NH])c1 + [H]; 92.5
- C-N: [CH2]OC + [NH]S(=O)(=O)c1cccc(N)c1; 89.8
- C-S: COCN[S](=O)=O + Nc1c[c]ccc1; 85.9
- C-O: C[O] + [CH2]NS(=O)(=O)c1cccc(N)c1; 84.6
- C-O: [CH3] + Nc1cccc(S(=O)(=O)NC[O])c1; 84.3
- N-S: COC[NH] + Nc1cccc([S](=O)=O)c1; 74.7

**COC=CCSC**

- C-H: COC=[C]CSC + [H]; 110.9
- C-H: CO[C]=CCSC + [H]; 109.4
- C-O: C[O] + [CH]=CCSC; 100.7
- C-H: [CH2]OC=CCSC + [H]; 98.4
- C-C: [CH]=COC + [CH2]SC; 94.9
- C-H: [CH2]SCC=COC + [H]; 93.8
- C-H: COC=C[CH]SC + [H]; 83.5
- C-S: COC=CC[S] + [CH3]; 74.8
- C-O: [CH3] + CSCC=C[O]; 60.1
- C-S: [CH2]C=COC + C[S]; 58.9